**(AgI)5 clusters (from a machine-learned potential, ±0.5 kcal/mol), calculated**

| isomer | shape | neighbours per atom | relative energy (kcal/mol) |
| --- | --- | --- | --- |
| A | compact | 2.8 | 0 |
| B | compact | 2.2 | 1 |
| C | long | 2.4 | 2 |
| D | compact | 2.8 | 3 |

Isomer A (Å):
I 1.564 0.764 2.757
Ag -2.321 0.496 -1.106
Ag -0.679 -0.634 1.469
I -2.373 1.614 1.268
I -2.060 -0.687 -3.415
I 0.371 -2.811 0.163
Ag 0.155 -0.812 -1.821
Ag 2.056 -0.541 0.361
I 1.991 1.335 -1.762
Ag 0.282 1.820 0.335

Neighbours:
Ag: 4 with 3 I, 1 with 2 I
I: 4 with 3 Ag, 1 with 2 Ag

Isomer B (Å):
I (2.07, -1.74, -0.38); Ag (-0.96, -0.47, 2.48); I (0.88, 0.51, 4.11); Ag (1.88, -0.81, 2.08); Ag (0.59, 0.49, -0.14); I (-2.55, -1.87, 0.95); Ag (-0.95, -1.79, -1.20); Ag (-1.15, 0.89, -2.42); I (-0.84, 2.68, -0.52); I (-1.05, -1.31, -3.85)

Neighbours:
Ag: 4 with 2 I, 1 with 3 I
I: 4 with 2 Ag, 1 with 3 Ag

Isomer C (Å):
atom,x,y,z
Ag,-2.543,0.631,0.322
Ag,-2.256,-0.936,2.710
I,-1.129,-0.496,-1.573
Ag,0.123,-0.397,1.019
Ag,0.042,-2.871,-0.395
I,2.570,0.509,1.672
I,-3.673,1.278,2.605
I,-0.731,-3.019,2.292
I,2.382,-3.704,-1.442
Ag,2.704,-1.598,0.100

Neighbours:
Ag: 3 with 2 I, 2 with 3 I
I: 3 with 2 Ag, 2 with 3 Ag